Bond strengths, computed (gas phase, 298.15 K, some bonds left out, ±3 kJ/mol):

CN(C)C#CC1CN1C:

bond	radicals formed	bond dissociation enthalpy (kJ/mol)
C-N	CN(C)C#CC1C[N]1 + methyl radical, [CH3]	329.5
C-H	[CH2]N(C)C#CC1CN1C + hydrogen atom, [H]	390.6
C-H	CN(C)C#C[C]1CN1C + hydrogen atom, [H]	399.2
C-H	[CH2]N1CC1C#CN(C)C + hydrogen atom, [H]	402.9
C-H	CN(C)C#CC1[CH]N1C + hydrogen atom, [H]	431.6
C-C	[C]#CN(C)C + CN1[CH]C1	454.7
C-N	C[N]C + [C]#CC1CN1C	462.5

CN(C)C#Cc1cnnc(C(=O)NC(F)F)c1:

bond	radicals formed	bond dissociation enthalpy (kJ/mol)
C-N	methyl radical, [CH3] + C[N]C#Cc1cnnc(C(=O)NC(F)F)c1	283.1
C-H	[CH2]N(C)C#Cc1cnnc(C(=O)NC(F)F)c1 + hydrogen atom, [H]	391.1
C-C	CN(C)C#Cc1c[c]nnc1 + O=[C]NC(F)F	431.7
C-H	CN(C)C#Cc1cnnc(C(=O)N[C](F)F)c1 + hydrogen atom, [H]	436.1
C-N	CN(C)C#Cc1cnnc([C]=O)c1 + [NH]C(F)F	443.9
C-N	CN(C)C#Cc1cnnc(C([NH])=O)c1 + F[CH]F	454.1
C-H	CN(C)C#Cc1[c]nnc(C(=O)NC(F)F)c1 + hydrogen atom, [H]	460.2
C-H	CN(C)C#Cc1[c]c(C(=O)NC(F)F)nnc1 + hydrogen atom, [H]	483.0
N-H	CN(C)C#Cc1cnnc(C(=O)[N]C(F)F)c1 + hydrogen atom, [H]	492.3
C-N	C[N]C + [C]#Cc1cnnc(C(=O)NC(F)F)c1	492.6
C-F	CN(C)C#Cc1cnnc(C(=O)N[CH]F)c1 + fluorine atom, [F]	498.6
C-C	[C]#CN(C)C + O=C(NC(F)F)c1c[c]cnn1	506.6

CN(C)C(=NO)N(O)c1oc(C(F)(F)Cl)cc1F:

bond	radicals formed	bond dissociation enthalpy (kJ/mol)
N-O	CN(C)C([N]c1oc(C(F)(F)Cl)cc1F)=NO + hydroxyl radical, [OH]	155.3
N-O	CN(C)C(=[N])N(O)c1oc(C(F)(F)Cl)cc1F + hydroxyl radical, [OH]	265.2
C-N	CN(C)[C]=NO + O[N]c1oc(C(F)(F)Cl)cc1F	275.0
C-N	methyl radical, [CH3] + C[N]C(=NO)N(O)c1oc(C(F)(F)Cl)cc1F	313.6
C-Cl	CN(C)C(=NO)N(O)c1oc([C](F)F)cc1F + chlorine atom, [Cl]	320.1
O-H	CN(C)C(=NO)N([O])c1oc(C(F)(F)Cl)cc1F + hydrogen atom, [H]	330.0
O-H	CN(C)C(=N[O])N(O)c1oc(C(F)(F)Cl)cc1F + hydrogen atom, [H]	353.2
C-N	CN(C)C([N]O)=NO + Fc1[c]oc(C(F)(F)Cl)c1	360.7
C-H	[CH2]N(C)C(=NO)N(O)c1oc(C(F)(F)Cl)cc1F + hydrogen atom, [H]	390.7
C-N	C[N]C + ON=[C]N(O)c1oc(C(F)(F)Cl)cc1F	399.9
C-F	CN(C)C(=NO)N(O)c1oc([C](F)Cl)cc1F + fluorine atom, [F]	440.3
C-C	CN(C)C(=NO)N(O)c1o[c]cc1F + F[C](F)Cl	455.4
C-H	CN(C)C(=NO)N(O)c1oc(C(F)(F)Cl)[c]c1F + hydrogen atom, [H]	512.5
C-F	CN(C)C(=NO)N(O)c1[c]cc(C(F)(F)Cl)o1 + fluorine atom, [F]	533.9

CN(C)C(=NO)c1cnoc1CN:

bond	radicals formed	bond dissociation enthalpy (kJ/mol)
N-O	CN(C)C(=[N])c1cnoc1CN + hydroxyl radical, [OH]	259.2
C-N	methyl radical, [CH3] + C[N]C(=NO)c1cnoc1CN	294.4
C-N	[CH2]c1oncc1C(=NO)N(C)C + amino radical, [NH2]	305.6
C-H	CN(C)C(=NO)c1cnoc1[CH]N + hydrogen atom, [H]	331.3
O-H	CN(C)C(=N[O])c1cnoc1CN + hydrogen atom, [H]	365.0
C-N	C[N]C + NCc1oncc1[C]=NO	380.4
C-H	[CH2]N(C)C(=NO)c1cnoc1CN + hydrogen atom, [H]	389.3
N-H	CN(C)C(=NO)c1cnoc1C[NH] + hydrogen atom, [H]	426.8
C-C	CN(C)C(=NO)c1[c]onc1 + [CH2]N	442.1
C-H	CN(C)C(=NO)c1[c]noc1CN + hydrogen atom, [H]	490.3
C-C	CN(C)[C]=NO + NCc1[c]cno1	495.7

CN(C)C(=Nc1ccc(O)cc1)c1ccc(S(N)(=O)=O)cc1:

bond	radicals formed	bond dissociation enthalpy (kJ/mol)
C-N	methyl radical, [CH3] + C[N]C(=Nc1ccc(O)cc1)c1ccc(S(N)(=O)=O)cc1	294.8
N-S	CN(C)C(=Nc1ccc(O)cc1)c1ccc([S](=O)=O)cc1 + amino radical, [NH2]	320.0
O-H	CN(C)C(=Nc1ccc([O])cc1)c1ccc(S(N)(=O)=O)cc1 + hydrogen atom, [H]	342.2
C-S	CN(C)C(=Nc1ccc(O)cc1)c1cc[c]cc1 + N[S](=O)=O	354.6
C-N	C[N]C + NS(=O)(=O)c1ccc([C]=Nc2ccc(O)cc2)cc1	364.3
C-H	[CH2]N(C)C(=Nc1ccc(O)cc1)c1ccc(S(N)(=O)=O)cc1 + hydrogen atom, [H]	384.2
C-N	CN(C)C(=[N])c1ccc(S(N)(=O)=O)cc1 + Oc1cc[c]cc1	402.9
C-C	CN(C)[C]=Nc1ccc(O)cc1 + NS(=O)(=O)c1cc[c]cc1	427.7
N-H	CN(C)C(=Nc1ccc(O)cc1)c1ccc(S([NH])(=O)=O)cc1 + hydrogen atom, [H]	443.3
C-O	CN(C)C(=Nc1cc[c]cc1)c1ccc(S(N)(=O)=O)cc1 + hydroxyl radical, [OH]	464.3
C-H	CN(C)C(=Nc1c[c]c(O)cc1)c1ccc(S(N)(=O)=O)cc1 + hydrogen atom, [H]	472.6
C-H	CN(C)C(=Nc1ccc(O)cc1)c1[c]cc(S(N)(=O)=O)cc1 + hydrogen atom, [H]	475.6
C-H	CN(C)C(=Nc1[c]cc(O)cc1)c1ccc(S(N)(=O)=O)cc1 + hydrogen atom, [H]	477.0
C-H	CN(C)C(=Nc1ccc(O)cc1)c1c[c]c(S(N)(=O)=O)cc1 + hydrogen atom, [H]	478.2

CN(C)C(=Nc1cocn1)N1CCCC(S)CC1:

bond	radicals formed	bond dissociation enthalpy (kJ/mol)
C-N	methyl radical, [CH3] + C[N]C(=Nc1cocn1)N1CCCC(S)CC1	308.2
C-S	CN(C)C(=Nc1cocn1)N1CC[CH]CCC1 + sulfanyl radical, [SH]	313.1
C-N	C[N]C + SC1CCCN([C]=Nc2cocn2)CC1	356.2
C-N	CN(C)[C]=Nc1cocn1 + SC1CCC[N]CC1	364.8
S-H	CN(C)C(=Nc1cocn1)N1CCCC([S])CC1 + hydrogen atom, [H]	365.7
C-H	CN(C)C(=Nc1cocn1)N1[CH]CC(S)CCC1 + hydrogen atom, [H]	382.6
C-H	CN(C)C(=Nc1cocn1)N1CCC[C](S)CC1 + hydrogen atom, [H]	386.9
C-H	CN(C)C(=Nc1cocn1)N1[CH]CCC(S)CC1 + hydrogen atom, [H]	387.0
C-H	[CH2]N(C)C(=Nc1cocn1)N1CCCC(S)CC1 + hydrogen atom, [H]	389.5
C-H	CN(C)C(=Nc1cocn1)N1C[CH]C(S)CCC1 + hydrogen atom, [H]	404.8
C-H	CN(C)C(=Nc1cocn1)N1CC[CH]C(S)CC1 + hydrogen atom, [H]	406.2
C-H	CN(C)C(=Nc1cocn1)N1C[CH]CC(S)CC1 + hydrogen atom, [H]	406.2
C-N	CN(C)C(=[N])N1CCCC(S)CC1 + [c]1cocn1	436.9
C-H	CN(C)C(=Nc1co[c]n1)N1CCCC(S)CC1 + hydrogen atom, [H]	490.2
C-H	CN(C)C(=Nc1[c]ocn1)N1CCCC(S)CC1 + hydrogen atom, [H]	511.3

CN(C)C(=O)C12COCNC1(OC(F)(F)F)CC(Cl)C2:

bond	radicals formed	bond dissociation enthalpy (kJ/mol)
C-C	CN(C)[C]=O + FC(F)(F)OC12CC(Cl)C[C]1COCN2	323.2
C-N	methyl radical, [CH3] + C[N]C(=O)C12COCNC1(OC(F)(F)F)CC(Cl)C2	344.8
C-Cl	CN(C)C(=O)C12C[CH]CC1(OC(F)(F)F)NCOC2 + chlorine atom, [Cl]	349.8
C-N	C[N]C + O=[C]C12COCNC1(OC(F)(F)F)CC(Cl)C2	350.9
C-O	CN(C)C(=O)C12COCN[C]1CC(Cl)C2 + [O]C(F)(F)F	389.7
C-H	CN(C)C(=O)C12[CH]OCNC1(OC(F)(F)F)CC(Cl)C2 + hydrogen atom, [H]	393.4
C-H	[CH2]N(C)C(=O)C12COCNC1(OC(F)(F)F)CC(Cl)C2 + hydrogen atom, [H]	393.8
C-H	CN(C)C(=O)C12COCNC1(OC(F)(F)F)C[C](Cl)C2 + hydrogen atom, [H]	398.4
C-H	CN(C)C(=O)C12[CH]C(Cl)CC1(OC(F)(F)F)NCOC2 + hydrogen atom, [H]	399.0
C-H	CN(C)C(=O)C12COCNC1(OC(F)(F)F)[CH]C(Cl)C2 + hydrogen atom, [H]	405.9
C-H	CN(C)C(=O)C12CO[CH]NC1(OC(F)(F)F)CC(Cl)C2 + hydrogen atom, [H]	413.0
N-H	CN(C)C(=O)C12COC[N]C1(OC(F)(F)F)CC(Cl)C2 + hydrogen atom, [H]	423.6
C-O	CN(C)C(=O)C12COCNC1([O])CC(Cl)C2 + F[C](F)F	424.7
C-F	CN(C)C(=O)C12COCNC1(O[C](F)F)CC(Cl)C2 + fluorine atom, [F]	520.4